Computed deprotonation enthalpy by substituent (gas phase, 298.15 K, ±2 kJ/mol):

substituent: molecule, product, deprotonation enthalpy (kJ/mol)
cyano: CC(C)(C)CNCC#N, CC(C)(C)C[N-]CC#N, 1554.7
carbamoyl: CC(C)(C)CNCC(N)=O, CC(C)(C)C[N-]CC(N)=O, 1561.6
trifluoromethyl: CC(C)(C)CNCC(F)(F)F, CC(C)(C)C[N-]CC(F)(F)F, 1567.7
methoxycarbonyl: COC(=O)CNCC(C)(C)C, COC(=O)C[N-]CC(C)(C)C, 1593.5
benzyl: CC(C)(C)CNCCc1ccccc1, CC(C)(C)C[N-]CCc1ccccc1, 1597.1
tert-butyl: CC(C)(C)CNCC(C)(C)C, CC(C)(C)C[N-]CC(C)(C)C, 1601.2
isopropyl: CC(C)CNCC(C)(C)C, CC(C)C[N-]CC(C)(C)C, 1607.0
cyclopropyl: CC(C)(C)CNCC1CC1, CC(C)(C)C[N-]CC1CC1, 1613.7